**Deprotonation enthalpies, computed (gas phase, 298.15 K, machine-learned potential, ±0.02 eV)**

**NCc1cccc(NC[N+](=O)[O-])c1**

ion formed: atom | deprotonation enthalpy (eV)
NCc1cccc(N[CH-][N+](=O)[O-])c1: C | 15.055
NCc1cccc([N-]C[N+](=O)[O-])c1: N | 15.083
[NH-]Cc1cccc(NC[N+](=O)[O-])c1: N | 16.719

**NCc1cccc(NCc2ccccc2)c1**

NCc1cccc([N-]Cc2ccccc2)c1: N | 15.529
[NH-]Cc1cccc(NCc2ccccc2)c1: N | 16.924

**Nc1cccc(NCC(=O)O)c1**

Nc1cccc(NCC(=O)[O-])c1: O | 14.464
Nc1cccc([N-]CC(=O)O)c1: N | 14.944
[NH-]c1cccc(NCC(=O)O)c1: N | 15.572
Nc1cccc(N[CH-]C(=O)O)c1: C | 15.588

**Nc1cccc(NCC2CC2)c1**

Nc1cccc([N-]CC2CC2)c1: N | 15.766
[NH-]c1cccc(NCC2CC2)c1: N | 15.970

**Nc1cccc(NCCc2ccccc2)c1**

Nc1cccc([N-]CCc2ccccc2)c1: N | 15.718
[NH-]c1cccc(NCCc2ccccc2)c1: N | 15.854

**Nc1cccc(NCO)c1**

Nc1cccc([N-]CO)c1: N | 15.638
[NH-]c1cccc(NCO)c1: N | 15.751
Nc1cccc(NC[O-])c1: O | 15.819